**Reaction energies (calculated, gas phase, 298.15 K, ±0.03 eV)**

| reaction | type | heat of reaction (eV) | ΔG (eV) |
| --- | --- | --- | --- |
| C=CC(OC(=O)CCCO)c1ccc(Cl)cc1 + 1,3-butadiene (C=CC=C) = O=C(CCCO)OC(c1ccc(Cl)cc1)C1CC=CCC1 | Diels-Alder reaction with 1,3-butadiene | -1.756 | -1.142 |
| C=CC(OC(=O)CCCO)c1ccc(Cl)cc1 + chlorine (ClCl) = C=CC(Cl)(OC(=O)CCCO)c1ccc(Cl)cc1 + hydrogen chloride (Cl) | chlorination of a saturated carbon | -1.105 | -1.073 |
| C=CC(OC(=O)CCCO)c1ccc(Cl)cc1 + hydrogen bromide (Br) = O=C(CCCO)OC(CCBr)c1ccc(Cl)cc1 | addition of hydrogen bromide to the C=C bond | -0.808 | -0.325 |
| C=CC(OC(=O)CCCO)c1ccc(Cl)cc1 + chlorine (ClCl) = C=CC(OC(=O)CCCO)c1ccc(Cl)cc1Cl + hydrogen chloride (Cl) | chlorination of the aromatic ring | -1.178 | -1.183 |
| O=C1CCC([N+](=O)[O-])O1 + 3 hydrogen ([H][H]) = NC1CCC(=O)O1 + 2 water (O) | reduction of the nitro group with hydrogen | -4.842 | -4.692 |
| O=C1CCC([N+](=O)[O-])O1 + chlorine (ClCl) = O=C1CCC(Cl)([N+](=O)[O-])O1 + hydrogen chloride (Cl) | chlorination of a saturated carbon | -1.039 | -1.004 |
| O=C1CCC([N+](=O)[O-])O1 + chlorine (ClCl) = O=C1CC(Cl)C([N+](=O)[O-])O1 + hydrogen chloride (Cl) | chlorination of a saturated carbon | -1.122 | -1.097 |
| C#CCC(C=O)COC + methanol (CO) = C#CCC(COC)C(O)OC | addition of methanol to the carbonyl group | -0.541 | 0.032 |
| C#CCC(C=O)COC + hydrogen peroxide (OO) = C#CCC(COC)C(=O)O + water (O) | oxidation of the C(=O)-H group with hydrogen peroxide | -3.823 | -3.756 |
| C#CCC(C=O)COC + hydrogen cyanide (C#N) = C#CCC(COC)C(O)C#N | addition of hydrogen cyanide to the carbonyl group | -0.686 | -0.174 |
| C#CCC(C=O)COC + hydrogen ([H][H]) = C#CCC(CO)COC | hydrogenation of the C=O bond | -0.814 | -0.408 |
| NCC=CC=CC=O + 1,3-butadiene (C=CC=C) = NCC=CC1CC=CCC1C=O | Diels-Alder reaction with 1,3-butadiene | -1.367 | -0.747 |
| NCC=CC=CC=O + bromine (BrBr) = NCC=CC(Br)C(Br)C=O | addition of bromine to the C=C bond | -0.753 | -0.269 |
| NCC=CC=CC=O + hydrogen peroxide (OO) = NCC=CC=CC(=O)O + water (O) | oxidation of the C(=O)-H group with hydrogen peroxide | -3.763 | -3.707 |
| NCC=CC=CC=O + hydrogen cyanide (C#N) = N#CC(O)C=CC=CCN | addition of hydrogen cyanide to the carbonyl group | -0.335 | 0.133 |